Conformers, computed (isolated molecules, atoms numbered as in the SMILES, hydrogens last, machine-learned potential, ±0.4 kJ/mol)

**FC(F)[C@@H]1CC[C@]2(Cl)SCC[C@@H]2C1**

| conformer | shape | ΔE (kJ/mol) |
| --- | --- | --- |
| 1 | F1-C2-C4-C5 -178°; C2 on C4 equatorial; Cl8 on C7 equatorial; S9 on C7 axial; C11 on C12 equatorial | 0.00 |
| 2 | F1-C2-C4-C5 -174° | 19.29 |
| 3 | F1-C2-C4-C5 61° | 20.37 |

**FC(F)[C@@H]1CC[C@@H]2CCC[C@@H]21**

| conformer | shape | ΔE (kJ/mol) |
| --- | --- | --- |
| 1 | F1-C2-C4-C5 178° | 0.00 |
| 2 | F1-C2-C4-C5 -68° | 5.30 |
| 3 | F1-C2-C4-C5 -178° | 12.31 |

**FC(F)[C@@H]1CC[C@@H]2CCCC[C@H]2C1**

| conformer | shape | ΔE (kJ/mol) |
| --- | --- | --- |
| 1 | F1-C2-C4-C5 61° | 0.00 |
| 2 | F1-C2-C4-C5 -59° | 6.49 |
| 3 | F1-C2-C4-C5 -175° | 10.92 |
| 4 | F1-C2-C4-C5 -172° | 23.30 |
| 5 | F1-C2-C4-C5 69° | 24.53 |

**FC(F)[C@@H]1CC[C@H]2CCCC[C@@H]2C1**

| conformer | shape | ΔE (kJ/mol) |
| --- | --- | --- |
| 1 | F1-C2-C4-C5 65°; C2 on C4 equatorial; C8 on C7 equatorial; C11 on C12 equatorial; C6 on C7 equatorial; C13 on C12 equatorial | 0.00 |
| 2 | F1-C2-C4-C5 65° | 26.84 |
| 3 | F1-C2-C4-C5 -57° | 28.92 |
| 4 | F1-C2-C4-C5 63° | 32.14 |

**FC(F)[C@@H]1CC[C@H]2CCCC[C@H]2C1**

| conformer | shape | ΔE (kJ/mol) |
| --- | --- | --- |
| 1 | F1-C2-C4-C5 -177°; C2 on C4 axial; C8 on C7 axial; C11 on C12 equatorial; C6 on C7 equatorial; C13 on C12 axial | 0.00 |
| 2 | F1-C2-C4-C5 -59°; C2 on C4 axial; C8 on C7 axial; C11 on C12 equatorial; C6 on C7 equatorial; C13 on C12 axial | 4.72 |
| 3 | F1-C2-C4-C5 70° | 16.71 |
| 4 | F1-C2-C4-C5 57° | 18.18 |
| 5 | F1-C2-C4-C5 -173° | 26.06 |

**FC(F)[C@@H]1CC[C@@H]2CCN[C@@H]2C1**

| conformer | shape | ΔE (kJ/mol) |
| --- | --- | --- |
| 1 | F1-C2-C4-C5 58°; C2 on C4 equatorial; C8 on C7 axial; N10 on C11 equatorial | 0.00 |
| 2 | F1-C2-C4-C5 -58° | 6.50 |
| 3 | F1-C2-C4-C5 -174° | 10.05 |